## Reaction thermochemistry, calculated (isolated molecules, 298.15 K, ±1 kcal/mol)

reaction: ΔH (kcal/mol); Gibbs energy of reaction (kcal/mol)
CN=C(Cc1occc1Cl)c1ccc([N+](=O)[O-])cc1 + Cl (hydrogen chloride) ⇌ CN=C(Cc1ccco1)c1ccc([N+](=O)[O-])cc1 + ClCl (chlorine): 26.7; 25.7
CNC(Cc1ccco1)c1ccc([N+](=O)[O-])cc1 ⇌ CN=C(Cc1ccco1)c1ccc([N+](=O)[O-])cc1 + [H][H] (hydrogen): 21.7; 12.7